**Enthalpies of isomers, computed (isolated molecules, 298.15 K)**

C17H14N4 (±0.9 kcal/mol)

| isomer | enthalpy above the lowest of these (kcal/mol) |
| --- | --- |
| C(=C\N1CCc2ccccc21)/c1ccc2ncnnc2c1 | 21.9 |
| C(=C\c1nncc2c3c(ccc12)CCC3)/c1ccncn1 | 14.6 |
| CN(c1cc2ccccc2cn1)c1[nH]nc2ccccc12 | 0.0 |

C14H18F3N2OP (±0.3 kcal/mol)

| isomer | enthalpy above the lowest of these (kcal/mol) |
| --- | --- |
| C[P@@](C/C=C\c1cnccn1)C1(OC(F)(F)F)CCCC1 | 1.3 |
| C[P@@](C/C=C/c1cnccn1)C1(OC(F)(F)F)CCCC1 | 0.0 |

C13H21BrF3NO2 (±0.3 kcal/mol)

| isomer | enthalpy above the lowest of these (kcal/mol) |
| --- | --- |
| CCOC(C)(C)[C@@H]1CN(C)[C@@](C(=O)Br)(C(F)(F)F)[C@@H]1C | 5.3 |
| CCOC(C)(C)[C@@H]1CN(C)[C@](C(=O)Br)(C(F)(F)F)[C@@H]1C | 4.7 |
| CCOC(C)(C)[C@@H]1CN(C)[C@](C(=O)Br)(C(F)(F)F)[C@H]1C | 0.1 |
| CCOC(C)(C)[C@@H]1CN(C)[C@@](C(=O)Br)(C(F)(F)F)[C@H]1C | 0.0 |